Conformers, calculated (gas phase, atoms numbered as in the SMILES, hydrogens last, ±0.1 kcal/mol)

**CCO[C@H](OC(F)(F)F)C(F)(F)c1nnns1**

conformer: shape, ΔE (kcal/mol)
1: C1-C2-O3-C4 -172°; C2-O3-C4-O5 -77°; O3-C4-O5-C6 124°; C4-O5-C6-F7 61°; O3-C4-C10-F11 180°, 0.00
2: C1-C2-O3-C4 -176°; C2-O3-C4-O5 -79°; O3-C4-O5-C6 126°; C4-O5-C6-F7 180°; O3-C4-C10-F11 60°, 0.02
3: C1-C2-O3-C4 -172°; C2-O3-C4-O5 -78°; O3-C4-O5-C6 120°; C4-O5-C6-F7 -54°; O3-C4-C10-F11 59°, 1.43
4: C1-C2-O3-C4 179°; C2-O3-C4-O5 -120°; O3-C4-O5-C6 93°; C4-O5-C6-F7 180°; O3-C4-C10-F11 -178°, 2.00
5: C1-C2-O3-C4 -81°; C2-O3-C4-O5 -113°; O3-C4-O5-C6 78°; C4-O5-C6-F7 170°; O3-C4-C10-F11 -61°, 2.05

**NC(=O)[C@H]1CCC[C@H](OCc2ccccc2)[C@@H]([N+](=O)[O-])C1**

1: H22-N1-C2-O3 -173°; N1-C2-C4-C5 96°; C7-C8-O9-C10 111°; C8-O9-C10-C11 -65°; O9-C10-C11-C12 110°, 0.00
2: H22-N1-C2-O3 -175°; N1-C2-C4-C5 84°; C7-C8-O9-C10 76°; C8-O9-C10-C11 60°; O9-C10-C11-C12 -123°, 0.50
3: H22-N1-C2-O3 0°; N1-C2-C4-C5 84°; C7-C8-O9-C10 81°; C8-O9-C10-C11 66°; O9-C10-C11-C12 -124°, 0.53
4: H22-N1-C2-O3 2°; N1-C2-C4-C5 143°; C7-C8-O9-C10 100°; C8-O9-C10-C11 170°; O9-C10-C11-C12 123°, 1.18
5: H22-N1-C2-O3 180°; N1-C2-C4-C5 92°; C7-C8-O9-C10 151°; C8-O9-C10-C11 175°; O9-C10-C11-C12 -112°, 1.79

**NC(=O)[C@H]1CCC[C@@H](OCc2ccccc2)[C@H]([N+](=O)[O-])C1**

1: H22-N1-C2-O3 -6°; N1-C2-C4-C5 153°; C7-C8-O9-C10 -83°; C8-O9-C10-C11 -170°; O9-C10-C11-C12 -140°, 0.00
2: H22-N1-C2-O3 11°; N1-C2-C4-C5 29°; C7-C8-O9-C10 -159°; C8-O9-C10-C11 65°; O9-C10-C11-C12 -113°, 0.57
3: H22-N1-C2-O3 -177°; N1-C2-C4-C5 83°; C7-C8-O9-C10 -115°; C8-O9-C10-C11 65°; O9-C10-C11-C12 -113°, 1.37
4: H22-N1-C2-O3 -3°; N1-C2-C4-C5 150°; C7-C8-O9-C10 -163°; C8-O9-C10-C11 165°; O9-C10-C11-C12 -30°, 1.44
5: H22-N1-C2-O3 -7°; N1-C2-C4-C5 166°; C7-C8-O9-C10 -90°; C8-O9-C10-C11 173°; O9-C10-C11-C12 146°; hydrogen bond N1-H···O19 2.25 Å, 1.46

**C[Si](C)(C)[C@H](CC[C@H]1CCCCN1)[C@H]1CSCN1**

1: C1-Si2-C5-C6 -147°; Si2-C5-C6-C7 -67°; C5-C6-C7-C8 177°; C6-C7-C8-C9 64°; Si2-C5-C14-C15 -178°; C7 on C8 equatorial, 0.00
2: C1-Si2-C5-C6 -26°; Si2-C5-C6-C7 -68°; C5-C6-C7-C8 -89°; C6-C7-C8-C9 174°; Si2-C5-C14-C15 -172°; C7 on C8 equatorial, 1.96
3: C1-Si2-C5-C6 -37°; Si2-C5-C6-C7 138°; C5-C6-C7-C8 176°; C6-C7-C8-C9 61°; Si2-C5-C14-C15 -173°; C7 on C8 equatorial, 2.31
4: C1-Si2-C5-C6 38°; Si2-C5-C6-C7 58°; C5-C6-C7-C8 175°; C6-C7-C8-C9 171°; Si2-C5-C14-C15 159°; C7 on C8 equatorial, 3.86
5: C1-Si2-C5-C6 31°; Si2-C5-C6-C7 62°; C5-C6-C7-C8 -175°; C6-C7-C8-C9 180°; Si2-C5-C14-C15 73°; C7 on C8 equatorial, 4.64

**C[Si](C)(C)[C@H](CC[C@H]1CCCCN1)[C@@H]1CSCN1**

1: C1-Si2-C5-C6 -160°; Si2-C5-C6-C7 93°; C5-C6-C7-C8 179°; C6-C7-C8-C9 66°; Si2-C5-C14-C15 -55°; C7 on C8 equatorial, 0.00
2: C1-Si2-C5-C6 -162°; Si2-C5-C6-C7 100°; C5-C6-C7-C8 -169°; C6-C7-C8-C9 -53°; Si2-C5-C14-C15 -53°; C7 on C8 equatorial, 0.07
3: C1-Si2-C5-C6 -78°; Si2-C5-C6-C7 165°; C5-C6-C7-C8 -163°; C6-C7-C8-C9 -58°; Si2-C5-C14-C15 57°; C7 on C8 equatorial, 0.61
4: C1-Si2-C5-C6 -33°; Si2-C5-C6-C7 -79°; C5-C6-C7-C8 87°; C6-C7-C8-C9 73°; Si2-C5-C14-C15 -58°; C7 on C8 equatorial, 2.20
5: C1-Si2-C5-C6 39°; Si2-C5-C6-C7 164°; C5-C6-C7-C8 -169°; C6-C7-C8-C9 -60°; Si2-C5-C14-C15 55°; C7 on C8 equatorial, 5.37

**C[Si](C)(C)[C@H](CC[C@@H]1CCCCN1)[C@H]1CSCN1**

1: C1-Si2-C5-C6 37°; Si2-C5-C6-C7 62°; C5-C6-C7-C8 56°; C6-C7-C8-C9 180°; Si2-C5-C14-C15 -75°; C7 on C8 equatorial, 0.00
2: C1-Si2-C5-C6 155°; Si2-C5-C6-C7 70°; C5-C6-C7-C8 -178°; C6-C7-C8-C9 -62°; Si2-C5-C14-C15 71°; C7 on C8 equatorial, 1.31
3: C1-Si2-C5-C6 38°; Si2-C5-C6-C7 66°; C5-C6-C7-C8 168°; C6-C7-C8-C9 60°; Si2-C5-C14-C15 68°; C7 on C8 equatorial, 1.64
4: C1-Si2-C5-C6 -146°; Si2-C5-C6-C7 -67°; C5-C6-C7-C8 177°; C6-C7-C8-C9 -73°; Si2-C5-C14-C15 -178°, 1.74
5: C1-Si2-C5-C6 -156°; Si2-C5-C6-C7 176°; C5-C6-C7-C8 -173°; C6-C7-C8-C9 -170°; Si2-C5-C14-C15 -49°; C7 on C8 equatorial, 1.93